Calculated binding of pairs of molecules (gas phase, best geometry found, against the relaxed molecules far apart, machine-learned potential, ±0.1 kcal/mol):

pair                    energy gained on contact (kcal/mol)
FC(Cl)Cl with c1ccccc1  5.1
CNC(C)=O with CSSC      5.4